# Bond strengths (computed, gas phase, 298.15 K, ±2 kJ/mol)

## CCC1CCN(Cc2ccccc2)C1

bond,radicals formed,bond dissociation enthalpy (kJ/mol)
C-N,CCC1CC[N]C1 + [CH2]c1ccccc1,278.9
C-H,CCC1CCN([CH]c2ccccc2)C1 + [H],344.1
C-C,[CH2]C + [CH]1CCN(Cc2ccccc2)C1,362.2
C-C,[CH3] + [CH2]C1CCN(Cc2ccccc2)C1,375.5
C-H,CCC1C[CH]N(Cc2ccccc2)C1 + [H],380.2
C-H,CCC1[CH]N(Cc2ccccc2)CC1 + [H],380.3
C-C,[CH2]N1CCC(CC)C1 + [c]1ccccc1,397.6
C-H,CC[C]1CCN(Cc2ccccc2)C1 + [H],402.4
C-H,CCC1[CH]CN(Cc2ccccc2)C1 + [H],409.4
C-H,C[CH]C1CCN(Cc2ccccc2)C1 + [H],413.6
C-H,[CH2]CC1CCN(Cc2ccccc2)C1 + [H],424.5
C-H,CCC1CCN(Cc2c[c]ccc2)C1 + [H],470.4
C-H,CCC1CCN(Cc2[c]cccc2)C1 + [H],471.5
C-H,CCC1CCN(Cc2cc[c]cc2)C1 + [H],472.0

## Nc1cccc(C=CCCl)c1

bond,radicals formed,bond dissociation enthalpy (kJ/mol)
C-Cl,[CH2]C=Cc1cccc(N)c1 + [Cl],273.3
C-H,Nc1cccc(C=C[CH]Cl)c1 + [H],334.7
N-H,[NH]c1cccc(C=CCCl)c1 + [H],381.6
C-C,[CH]=Cc1cccc(N)c1 + [CH2]Cl,416.3
C-N,[NH2] + ClCC=Cc1c[c]ccc1,436.9
C-H,Nc1cccc([C]=CCCl)c1 + [H],437.0
C-H,Nc1cccc(C=[C]CCl)c1 + [H],453.7
C-H,Nc1c[c]cc(C=CCCl)c1 + [H],471.2
C-H,Nc1[c]c(C=CCCl)ccc1 + [H],472.1
C-H,Nc1cc[c]c(C=CCCl)c1 + [H],474.0
C-H,Nc1[c]ccc(C=CCCl)c1 + [H],474.9
C-C,Nc1c[c]ccc1 + [CH]=CCCl,490.6

## CC(C)c1ccnc(C(F)(F)F)n1

bond,radicals formed,bond dissociation enthalpy (kJ/mol)
C-C,[CH3] + C[CH]c1ccnc(C(F)(F)F)n1,324.0
C-H,C[C](C)c1ccnc(C(F)(F)F)n1 + [H],360.2
C-C,C[CH]C + FC(F)(F)c1n[c]ccn1,418.6
C-H,[CH2]C(C)c1ccnc(C(F)(F)F)n1 + [H],428.1
C-C,CC(C)c1ccn[c]n1 + F[C](F)F,432.9
C-H,CC(C)c1c[c]nc(C(F)(F)F)n1 + [H],450.5
C-H,CC(C)c1[c]cnc(C(F)(F)F)n1 + [H],479.8
C-F,CC(C)c1ccnc([C](F)F)n1 + [F],494.4

## COC(=O)CC(=NC[N+](=O)[O-])OC

bond,radicals formed,bond dissociation enthalpy (kJ/mol)
C-N,[CH2]N=C(CC(=O)OC)OC + O=[N+][O-],215.0
C-O,COC(=O)CC([O])=NC[N+](=O)[O-] + [CH3],314.3
C-N,COC(=[N])CC(=O)OC + [CH2][N+](=O)[O-],343.9
C-C,CO[C]=O + [CH2]C(=NC[N+](=O)[O-])OC,364.0
C-H,COC(=O)CC(=N[CH][N+](=O)[O-])OC + [H],365.6
C-O,[CH3] + COC(CC([O])=O)=NC[N+](=O)[O-],373.4
C-C,[CH2]C(=O)OC + CO[C]=NC[N+](=O)[O-],380.9
C-H,COC(=O)[CH]C(=NC[N+](=O)[O-])OC + [H],399.9
C-H,[CH2]OC(=O)CC(=NC[N+](=O)[O-])OC + [H],418.4
C-H,[CH2]OC(CC(=O)OC)=NC[N+](=O)[O-] + [H],418.8
C-O,COC(=O)C[C]=NC[N+](=O)[O-] + C[O],422.0
C-O,C[O] + COC(C[C]=O)=NC[N+](=O)[O-],422.4

## CSc1cccc(C(=O)NCCO)c1

bond,radicals formed,bond dissociation enthalpy (kJ/mol)
C-S,[CH3] + O=C(NCCO)c1cccc([S])c1,287.5
C-C,[CH2]NC(=O)c1cccc(SC)c1 + [CH2]O,342.7
C-S,C[S] + O=C(NCCO)c1c[c]ccc1,364.7
C-H,CSc1cccc(C(=O)NC[CH]O)c1 + [H],389.3
C-H,CSc1cccc(C(=O)N[CH]CO)c1 + [H],392.4
C-H,[CH2]Sc1cccc(C(=O)NCCO)c1 + [H],396.1
C-N,CSc1cccc([C]=O)c1 + [NH]CCO,404.6
C-O,[CH2]CNC(=O)c1cccc(SC)c1 + [OH],404.7
C-N,CSc1cccc(C([NH])=O)c1 + [CH2]CO,405.3
C-C,CSc1c[c]ccc1 + O=[C]NCCO,428.3
O-H,CSc1cccc(C(=O)NCC[O])c1 + [H],442.9
N-H,CSc1cccc(C(=O)[N]CCO)c1 + [H],443.0
C-H,CSc1[c]c(C(=O)NCCO)ccc1 + [H],464.5
C-H,CSc1cc[c]c(C(=O)NCCO)c1 + [H],466.2
C-H,CSc1c[c]cc(C(=O)NCCO)c1 + [H],472.5
C-H,CSc1[c]ccc(C(=O)NCCO)c1 + [H],475.2

## COC(=O)c1ccc(CO)nn1

bond,radicals formed,bond dissociation enthalpy (kJ/mol)
C-H,COC(=O)c1ccc([CH]O)nn1 + [H],329.2
C-O,[CH2]c1ccc(C(=O)OC)nn1 + [OH],352.1
C-O,[CH3] + [O]C(=O)c1ccc(CO)nn1,373.0
C-H,[CH2]OC(=O)c1ccc(CO)nn1 + [H],416.2
C-C,COC(=O)c1cc[c]nn1 + [CH2]O,416.2
C-O,C[O] + O=[C]c1ccc(CO)nn1,423.8
C-C,CO[C]=O + OCc1cc[c]nn1,424.4
O-H,COC(=O)c1ccc(C[O])nn1 + [H],445.0
C-H,COC(=O)c1c[c]c(CO)nn1 + [H],468.0
C-H,COC(=O)c1[c]cc(CO)nn1 + [H],477.4

## COc1ccc(COP(=O)(O)OC)cc1

bond,radicals formed,bond dissociation enthalpy (kJ/mol)
C-O,[CH3] + COP(=O)(O)OCc1ccc([O])cc1,276.2
C-O,[CH2]c1ccc(OC)cc1 + COP([O])(=O)O,336.5
C-H,COc1ccc([CH]OP(=O)(O)OC)cc1 + [H],364.9
C-O,COc1ccc(COP([O])(=O)O)cc1 + [CH3],381.3
C-H,[CH2]Oc1ccc(COP(=O)(O)OC)cc1 + [H],409.8
C-H,[CH2]OP(=O)(O)OCc1ccc(OC)cc1 + [H],420.4
C-O,C[O] + COP(=O)(O)OCc1cc[c]cc1,427.5
C-C,COc1cc[c]cc1 + [CH2]OP(=O)(O)OC,437.9
O-P,COc1ccc(CO[P](=O)O)cc1 + C[O],470.9
C-H,COc1[c]cc(COP(=O)(O)OC)cc1 + [H],471.8
O-P,COc1ccc(C[O])cc1 + CO[P](=O)O,475.9
C-H,COc1c[c]c(COP(=O)(O)OC)cc1 + [H],476.5
O-H,COc1ccc(COP([O])(=O)OC)cc1 + [H],478.3
O-P,COc1ccc(CO[P](=O)OC)cc1 + [OH],516.7

## O=Cc1ncccc1-c1ccccc1

bond,radicals formed,bond dissociation enthalpy (kJ/mol)
C-C,[CH]=O + [c]1ncccc1-c1ccccc1,372.8
C-H,O=[C]c1ncccc1-c1ccccc1 + [H],378.9
C-H,O=Cc1n[c]ccc1-c1ccccc1 + [H],451.7
C-H,O=Cc1ncc[c]c1-c1ccccc1 + [H],472.0
C-H,O=Cc1ncccc1-c1c[c]ccc1 + [H],472.1
C-H,O=Cc1ncccc1-c1cc[c]cc1 + [H],472.7
C-H,O=Cc1ncccc1-c1[c]cccc1 + [H],473.5
C-H,O=Cc1nc[c]cc1-c1ccccc1 + [H],474.1
C-C,O=Cc1[c]cccn1 + [c]1ccccc1,485.6